Computed heats of reaction (gas phase, 298.15 K, from a machine-learned potential, ±0.8 kcal/mol)

reaction: type, ΔH (kcal/mol), ΔG (kcal/mol)
O=[N+]([O-])c1cc(Cl)cc(NCBr)c1 + hydrogen chloride (Cl) → O=[N+]([O-])c1cccc(NCBr)c1 + chlorine (ClCl): reverse of the chlorination of the aromatic ring, 27.9, 27.4
CCNc1cccc([N+](=O)[O-])c1 + methanol (CO) → O=[N+]([O-])c1cccc(NCCO)c1 + methane (C): reverse of the exchange of groups with methane, -6.4, -4.2
O=[N+]([O-])c1cc(NCF)ccc1Cl + hydrogen chloride (Cl) → O=[N+]([O-])c1cccc(NCF)c1 + chlorine (ClCl): reverse of the chlorination of the aromatic ring, 21.8, 21.3